**Proton affinities (computed, gas phase, 298.15 K, ±2 kJ/mol)**

CS(=O)(=O)C=CCC(F)(F)F

ion formed: atom, proton affinity (kJ/mol)
CS(=O)(=[OH+])C=CCC(F)(F)F: O, 807

O=C(C=C(O)CCO)CB(O)O

OCCC(O)=CC(=[OH+])CB(O)O: O, 910
O=C(C=C(O)CC[OH2+])CB(O)O: O, 821
O=C(C=C(O)CCO)CB(O)[OH2+]: O, 775

CC(=O)NC1CCCC2CCC21

CC(=[OH+])NC1CCCC2CCC21: O, 917

COC(=O)C1COC(C(=O)OC)C1

COC(=O)C1COC(C(=[OH+])OC)C1: O, 914
COC(=O)C1C[OH+]C(C(=O)OC)C1: O, 857

C=Cc1cccc(OCC(=O)OC)c1

C=Cc1cccc(OCC(=[OH+])OC)c1: O, 845
C=Cc1cccc([OH+]CC(=O)OC)c1: O, 825
C=Cc1cccc(OCC(=O)[OH+]C)c1: O, 766

CC(C)c1ncccc1CN

CC(C)c1[nH+]cccc1CN: N, 974
CC(C)c1ncccc1C[NH3+]: N, 919

BrN1CCOCC1

Br[NH+]1CCOCC1: N, 889
BrN1CC[OH+]CC1: O, 798

COCCC(=O)F

C[OH+]CCC(=O)F: O, 818

CN(C)c1ncc(CN)cn1

CN(C)c1ncc(CN)c[nH+]1: N, 968
C[NH+](C)c1ncc(CN)cn1: N, 934

CC(=O)Nc1ncc(C(F)(F)F)cn1

CC(=O)Nc1ncc(C(F)(F)F)c[nH+]1: N, 916
CC(=[OH+])Nc1ncc(C(F)(F)F)cn1: O, 902

C#CC1COC(OC)C1

C#CC1COC([OH+]C)C1: O, 852